Calculated conformers of C/C(=C/[Si](C)(C)C)CN (isolated molecules, atoms numbered as in the SMILES, hydrogens last, from a machine-learned potential, ±0.1 kcal/mol)

conformer	shape	ΔE (kcal/mol)
1	C2-C3-Si4-C5 172°; C1-C2-C8-N9 68°; C2-C8-N9-H25 68°	0.00
2	C2-C3-Si4-C5 -54°; C1-C2-C8-N9 -74°; C2-C8-N9-H25 -52°	0.22
3	C2-C3-Si4-C5 -166°; C1-C2-C8-N9 157°; C2-C8-N9-H25 -68°	1.43
4	C2-C3-Si4-C5 88°; C1-C2-C8-N9 146°; C2-C8-N9-H25 -180°	1.44